Proton affinities, computed (gas phase, 298.15 K, ±1.9 kJ/mol)

C=C(C)C(C#N)CCO

ion formed	atom	proton affinity (kJ/mol)
C=C(C)C(C#[NH+])CCO	N	816.8
C=C(C)C(C#N)CC[OH2+]	O	805.7

C1NSC2COC12

ion formed	atom	proton affinity (kJ/mol)
C1[NH2+]SC2COC12	N	886.5
C1N[SH+]C2COC12	S	824.8
C1NSC2C[OH+]C12	O	812.1

SC1NC1C1CC1

ion formed	atom	proton affinity (kJ/mol)
SC1[NH2+]C1C1CC1	N	918.9
[SH2+]C1NC1C1CC1	S	801.3

[O-][O+]=COC(F)(F)F

ion formed	atom	proton affinity (kJ/mol)
[O-][OH+2]=COC(F)(F)F	O	562.4

ON=Cc1ccsc1

ion formed	atom	proton affinity (kJ/mol)
[OH2+]N=Cc1ccsc1	O	762.1